## Conformers (calculated, isolated molecules, atoms numbered as in the SMILES, hydrogens last, ±0.004 eV)

### c1ccc(O[C@@]23CCCCN[C@H]2CCNC3)nc1

conformer: shape | ΔE (eV)
1: C3-C4-O5-C6 -178°; C4-O5-C6-C7 62°; O5 on C6 axial; C7 on C6 equatorial; N11 on C12 equatorial | 0.000
2: C3-C4-O5-C6 178°; C4-O5-C6-C7 60°; O5 on C6 axial; C7 on C6 equatorial; N11 on C12 equatorial | 0.007
3: C3-C4-O5-C6 -176°; C4-O5-C6-C7 58°; O5 on C6 axial; C7 on C6 equatorial; N11 on C12 equatorial | 0.032
4: C3-C4-O5-C6 173°; C4-O5-C6-C7 69°; O5 on C6 axial; C7 on C6 equatorial; N11 on C12 equatorial | 0.117

### C[C@@H](C[C@@H](O)c1ncn[nH]1)O/N=C(/B(O)O)c1nnns1

1: C1-C2-C3-C4 66°; C2-C3-C4-O5 -176°; C3-C4-O5-H29 -167°; C3-C4-C6-N7 112°; C1-C2-O11-N12 -61°; hydrogen bond O15-H···N18 1.97 Å; hydrogen bond O16-H···N7 1.90 Å | 0.000
2: C1-C2-C3-C4 -62°; C2-C3-C4-O5 -175°; C3-C4-O5-H29 -165°; C3-C4-C6-N7 90°; C1-C2-O11-N12 166°; hydrogen bond O15-H···N18 1.93 Å | 0.095
3: C1-C2-C3-C4 -89°; C2-C3-C4-O5 -59°; C3-C4-O5-H29 -151°; C3-C4-C6-N7 70°; C1-C2-O11-N12 71°; hydrogen bond O16-H···N18 1.92 Å | 0.152

### C[C@@H](C[C@@H](O)c1ncn[nH]1)O/N=C(\B(O)O)c1nnns1

1: C1-C2-C3-C4 77°; C2-C3-C4-O5 -47°; C3-C4-O5-H29 -155°; C3-C4-C6-N7 66°; C1-C2-O11-N12 165°; hydrogen bond O15-H···O11 1.88 Å; hydrogen bond O16-H···N18 1.95 Å | 0.000
2: C1-C2-C3-C4 -177°; C2-C3-C4-O5 135°; C3-C4-O5-H29 -70°; C3-C4-C6-N7 55°; C1-C2-O11-N12 83°; hydrogen bond O16-H···N7 1.82 Å | 0.156
3: C1-C2-C3-C4 -62°; C2-C3-C4-O5 179°; C3-C4-O5-H29 170°; C3-C4-C6-N7 -47°; C1-C2-O11-N12 -63°; hydrogen bond O16-H···N18 1.90 Å | 0.363
4: C1-C2-C3-C4 -176°; C2-C3-C4-O5 159°; C3-C4-O5-H29 98°; C3-C4-C6-N7 -93°; C1-C2-O11-N12 -65°; hydrogen bond O5-H···N7 2.17 Å; hydrogen bond N10-H···O15 2.09 Å | 0.489

### C[C@@H](C[C@H](O)c1ncn[nH]1)O/N=C(/B(O)O)c1nnns1

1: C1-C2-C3-C4 -179°; C2-C3-C4-O5 48°; C3-C4-O5-H29 -130°; C3-C4-C6-N7 122°; C1-C2-O11-N12 -67°; hydrogen bond O5-H···N7 2.08 Å; hydrogen bond O15-H···N12 2.26 Å; hydrogen bond O16-H···N18 1.99 Å | 0.000
2: C1-C2-C3-C4 -60°; C2-C3-C4-O5 -53°; C3-C4-O5-H29 -131°; C3-C4-C6-N7 127°; C1-C2-O11-N12 71°; hydrogen bond O5-H···N7 2.08 Å; hydrogen bond O15-H···N18 1.93 Å | 0.137
3: C1-C2-C3-C4 47°; C2-C3-C4-O5 -170°; C3-C4-O5-H29 -107°; C3-C4-C6-N7 100°; C1-C2-O11-N12 55°; hydrogen bond O5-H···N7 2.11 Å; hydrogen bond O16-H···N18 1.92 Å | 0.164
4: C1-C2-C3-C4 -79°; C2-C3-C4-O5 -169°; C3-C4-O5-H29 -76°; C3-C4-C6-N7 58°; C1-C2-O11-N12 71°; hydrogen bond O15-H···N12 2.29 Å; hydrogen bond O16-H···N18 1.98 Å | 0.196
5: C1-C2-C3-C4 53°; C2-C3-C4-O5 -88°; C3-C4-O5-H29 -99°; C3-C4-C6-N7 92°; C1-C2-O11-N12 158°; hydrogen bond O5-H···N7 2.24 Å; hydrogen bond N10-H···N18 2.10 Å | 0.219

### CN(C)[C@@H](C=O)Cc1ccncc1

1: C1-N2-C4-C5 -75°; N2-C4-C5-O6 119°; N2-C4-C7-C8 159°; C4-C7-C8-C9 95° | 0.000
2: C1-N2-C4-C5 154°; N2-C4-C5-O6 142°; N2-C4-C7-C8 65°; C4-C7-C8-C9 64° | 0.029
3: C1-N2-C4-C5 -63°; N2-C4-C5-O6 152°; N2-C4-C7-C8 -55°; C4-C7-C8-C9 108° | 0.082
4: C1-N2-C4-C5 -60°; N2-C4-C5-O6 97°; N2-C4-C7-C8 163°; C4-C7-C8-C9 93° | 0.089

### Fc1cc(-c2ccco2)no1

1: C3-C4-C5-C6 -180° | 0.000
2: C3-C4-C5-C6 0° | 0.057